**Proton affinities, computed (isolated molecules, 298.15 K, from a machine-learned potential, ±2 kJ/mol)**

O=C(O)C1CCCSC1:

ion formed          atom  proton affinity (kJ/mol)
O=C(O)C1CCC[SH+]C1  S     868.1

CC(F)CCN:

ion formed     atom  proton affinity (kJ/mol)
CC(F)CC[NH3+]  N     936.3

C#Cc1cnc(C(N)=O)cn1:

ion formed               atom  proton affinity (kJ/mol)
C#Cc1cnc(C(N)=O)c[nH+]1  N     879.9
C#Cc1c[nH+]c(C(N)=O)cn1  N     875.3
C#Cc1cnc(C(N)=[OH+])cn1  O     871.8

CSc1ccnc(Cc2ccccc2)n1:

ion formed                 atom  proton affinity (kJ/mol)
CSc1cc[nH+]c(Cc2ccccc2)n1  N     965.9
CSc1ccnc(Cc2ccccc2)[nH+]1  N     944.6
C[SH+]c1ccnc(Cc2ccccc2)n1  S     810.7